Computed bond lengths and angles (gas phase, atoms numbered as in the SMILES, hydrogens last):

O=C(N[C@@H]1CC[C@@H]2CCCC[C@H]2C1)N[C@H]1CC[C@@H]2CCN[C@@H]2C1:

bond,length (Å)
O1=C2,1.219
C2-N3,1.376
N3-C4,1.454
C4-C5,1.522
C5-C6,1.534
C6-C7,1.538
C7-C8,1.526
C8-C9,1.523
C9-C10,1.524
C10-C11,1.523
C11-C12,1.527
C12-C13,1.539
C2-N14,1.377
N14-C15,1.456
C15-C16,1.523
C16-C17,1.523
C17-C18,1.528
C18-C19,1.529
C19-C20,1.550
C20-N21,1.476
N21-C22,1.467
C22-C23,1.520
C13-C4,1.528
C23-C15,1.523
C12-C7,1.530
C22-C18,1.537

angle,value (degrees)
O1-C2-N3,123.1
O1-C2-N14,122.6
N3-C2-N14,114.3
C2-N3-C4,119.0
N3-C4-C5,113.7
N3-C4-C13,109.3
C5-C4-C13,109.9
C4-C5-C6,109.7
C5-C6-C7,113.1
C6-C7-C8,110.7
C6-C7-C12,110.7
C8-C7-C12,111.5
C7-C8-C9,112.5
C8-C9-C10,110.3

O=C(N[C@@H]1CC[C@H]2CCCC[C@H]2C1)c1ccc2ccnnc2c1:

bond,length (Å)
O1=C2,1.222
C2-N3,1.351
N3-C4,1.459
C4-C5,1.524
C5-C6,1.528
C6-C7,1.530
C7-C8,1.530
C8-C9,1.525
C9-C10,1.525
C10-C11,1.526
C11-C12,1.530
C12-C13,1.529
C2-C14,1.500
C14:C15,1.421
C15:C16,1.366
C16:C17,1.419
C17:C18,1.403
C18:C19,1.370
C19:N20,1.360
N20:N21,1.300
N21:C22,1.364
C22:C23,1.417
C13-C4,1.529
C23:C14,1.371
C12-C7,1.537
C22:C17,1.411

angle,value (degrees)
O1-C2-N3,122.9
O1-C2-C14,120.9
N3-C2-C14,116.2
C2-N3-C4,121.5
N3-C4-C5,109.3
N3-C4-C13,111.1
C5-C4-C13,110.7
C4-C5-C6,112.2
C5-C6-C7,112.6
C6-C7-C8,112.5
C6-C7-C12,110.6
C8-C7-C12,111.6
C7-C8-C9,111.3
C8-C9-C10,111.0

O=C(N[C@@H]1CC[C@@H]2CCCC[C@@H]2C1)c1nncc2c1CCNC2:

bond,length (Å)
O1=C2,1.225
C2-N3,1.342
N3-C4,1.459
C4-C5,1.547
C5-C6,1.525
C6-C7,1.543
C7-C8,1.531
C8-C9,1.522
C9-C10,1.523
C10-C11,1.523
C11-C12,1.529
C12-C13,1.527
C2-C14,1.514
C14:N15,1.332
N15:N16,1.327
N16:C17,1.326
C17:C18,1.394
C18:C19,1.387
C19-C20,1.506
C20-C21,1.520
C21-N22,1.457
N22-C23,1.451
C13-C4,1.533
C19:C14,1.409
C12-C7,1.540
C23-C18,1.503

angle,value (degrees)
O1-C2-N3,124.7
O1-C2-C14,121.4
N3-C2-C14,113.9
C2-N3-C4,124.9
N3-C4-C5,113.8
N3-C4-C13,112.2
C5-C4-C13,111.5
C4-C5-C6,113.2
C5-C6-C7,113.4
C6-C7-C8,109.0
C6-C7-C12,110.8
C8-C7-C12,112.1
C7-C8-C9,113.5
C8-C9-C10,109.7

O=C(N[C@@H]1CC[C@@H]2CCCC[C@H]2C1)c1nncc2c1CCNC2:

bond,length (Å)
O1=C2,1.224
C2-N3,1.345
N3-C4,1.450
C4-C5,1.523
C5-C6,1.533
C6-C7,1.539
C7-C8,1.526
C8-C9,1.523
C9-C10,1.524
C10-C11,1.523
C11-C12,1.526
C12-C13,1.538
C2-C14,1.511
C14:N15,1.332
N15:N16,1.329
N16:C17,1.326
C17:C18,1.396
C18:C19,1.387
C19-C20,1.506
C20-C21,1.525
C21-N22,1.459
N22-C23,1.452
C13-C4,1.529
C19:C14,1.408
C12-C7,1.530
C23-C18,1.511

angle,value (degrees)
O1-C2-N3,124.1
O1-C2-C14,121.7
N3-C2-C14,114.3
C2-N3-C4,121.6
N3-C4-C5,112.5
N3-C4-C13,109.7
C5-C4-C13,110.1
C4-C5-C6,109.7
C5-C6-C7,113.1
C6-C7-C8,110.6
C6-C7-C12,110.9
C8-C7-C12,111.3
C7-C8-C9,112.6
C8-C9-C10,110.4

O=C(N[C@@H]1CC[C@H]2CCCC[C@@H]2C1)c1nncc2c1CCNC2:

bond,length (Å)
O1=C2,1.225
C2-N3,1.344
N3-C4,1.450
C4-C5,1.521
C5-C6,1.524
C6-C7,1.525
C7-C8,1.525
C8-C9,1.525
C9-C10,1.525
C10-C11,1.524
C11-C12,1.525
C12-C13,1.524
C2-C14,1.512
C14:N15,1.332
N15:N16,1.327
N16:C17,1.326
C17:C18,1.394
C18:C19,1.387
C19-C20,1.505
C20-C21,1.519
C21-N22,1.458
N22-C23,1.451
C13-C4,1.526
C19:C14,1.408
C12-C7,1.531
C23-C18,1.503

angle,value (degrees)
O1-C2-N3,123.9
O1-C2-C14,121.9
N3-C2-C14,114.2
C2-N3-C4,122.1
N3-C4-C5,109.5
N3-C4-C13,111.8
C5-C4-C13,110.9
C4-C5-C6,110.9
C5-C6-C7,112.1
C6-C7-C8,111.8
C6-C7-C12,110.6
C8-C7-C12,110.8
C7-C8-C9,111.8
C8-C9-C10,111.0

O=C(N[C@@H]1CC[C@H]2CCCC[C@H]2C1)c1nncc2c1CCNC2:

bond,length (Å)
O1=C2,1.225
C2-N3,1.344
N3-C4,1.450
C4-C5,1.526
C5-C6,1.525
C6-C7,1.529
C7-C8,1.530
C8-C9,1.526
C9-C10,1.525
C10-C11,1.525
C11-C12,1.530
C12-C13,1.529
C2-C14,1.513
C14:N15,1.338
N15:N16,1.324
N16:C17,1.332
C17:C18,1.389
C18:C19,1.390
C19-C20,1.498
C20-C21,1.545
C21-N22,1.471
N22-C23,1.462
C13-C4,1.523
C19:C14,1.401
C12-C7,1.537
C23-C18,1.501

angle,value (degrees)
O1-C2-N3,124.0
O1-C2-C14,122.1
N3-C2-C14,113.8
C2-N3-C4,122.2
N3-C4-C5,111.5
N3-C4-C13,109.3
C5-C4-C13,110.8
C4-C5-C6,110.7
C5-C6-C7,111.3
C6-C7-C8,112.7
C6-C7-C12,111.4
C8-C7-C12,110.6
C7-C8-C9,112.7
C8-C9-C10,110.8